Proton affinities of COc1nc(-c2ccccc2)co1 (calculated, gas phase, 298.15 K, machine-learned potential, ±0.6 kcal/mol)

ion formed: atom, proton affinity (kcal/mol)
COc1[nH+]c(-c2ccccc2)co1: N, 220.7
C[OH+]c1nc(-c2ccccc2)co1: O, 170.7